# Calculated heats of reaction (isolated molecules, 298.15 K, from a machine-learned potential, ±0.6 kcal/mol)

| reaction | heat of reaction (kcal/mol) | Gibbs energy of reaction (kcal/mol) | log10 K |
| --- | --- | --- | --- |
| CC(=O)OCO[N+](=O)[O-] + ClCl (chlorine) ⇌ CC(=O)OC(Cl)O[N+](=O)[O-] + Cl (hydrogen chloride) | -25.8 | -25.1 | 18.4 |
| C=CC(=C)c1ccco1 + [H][H] (hydrogen) ⇌ C=CC(C)c1ccco1 | -24.7 | -16.5 | 12.1 |